# Electron affinities of radicals (calculated, isolated molecules, 298.15 K, ±2 kJ/mol)

radical,anion,electron affinity (kJ/mol)
[CH2]C(=O)c1n[nH]c(Br)n1,[CH2-]C(=O)c1n[nH]c(Br)n1,204.0
[CH2]C(=O)c1csnn1,[CH2-]C(=O)c1csnn1,227.9
[CH2]C(=O)c1nc(Cl)n(C(=O)NC(C)(C)C)n1,[CH2-]C(=O)c1nc(Cl)n(C(=O)NC(C)(C)C)n1,228.1
CC(=O)c1nc(Cl)n(C(=O)[N]C(C)(C)C)n1,CC(=O)c1nc(Cl)n(C(=O)[N-]C(C)(C)C)n1,363.5
CC(=O)C1=N[N]C(Br)=N1,CC(=O)c1n[n-]c(Br)n1,402.4